# Computed reaction enthalpies from bond strengths (isolated molecules, 298.15 K, bond dissociation enthalpies in kJ/mol, machine-learned potential, ±3 kJ/mol)

c1ccc(Cc2ccc(-c3ccccc3)o2)cc1 + chlorine, ClCl → Clc1ccc(-c2ccccc2)o1 + chloromethylbenzene, ClCc1ccccc1
Broken: C-C in c1ccc(Cc2ccc(-c3ccccc3)o2)cc1 420.2, Cl-Cl in chlorine, ClCl 242.0
Formed: C-Cl in Clc1ccc(-c2ccccc2)o1 424.0, C-Cl in chloromethylbenzene, ClCc1ccccc1 299.6
ΔH = 662.2 - 723.6 = -61.4 kJ/mol